## Bond lengths and angles, computed (isolated molecules, atoms numbered as in the SMILES, hydrogens last)

### OB(O)[C@H]1[C@@H]2CCCC[C@H]2N[C@H]1F

bond,length (Å)
O1-B2,1.365
B2-O3,1.357
B2-C4,1.582
C4-C5,1.538
C5-C6,1.515
C6-C7,1.532
C7-C8,1.531
C8-C9,1.532
C9-C10,1.514
C10-N11,1.458
N11-C12,1.418
C12-F13,1.434
C12-C4,1.528
C10-C5,1.519

angle,value (degrees)
O1-B2-O3,118.7
O1-B2-C4,116.5
O3-B2-C4,124.8
B2-C4-C5,114.6
B2-C4-C12,119.1
C5-C4-C12,100.5
C4-C5-C6,120.5
C4-C5-C10,101.2
C6-C5-C10,110.5
C5-C6-C7,108.3
C6-C7-C8,112.6
C7-C8-C9,112.5
C8-C9-C10,107.7
C9-C10-N11,117.2

### CC(C)(CNCc1ncno1)c1nnon1

bond,length (Å)
C1-C2,1.529
C2-C3,1.526
C2-C4,1.536
C4-N5,1.460
N5-C6,1.446
C6-C7,1.501
C7:N8,1.296
N8:C9,1.374
C9:N10,1.300
N10:O11,1.407
C2-C12,1.499
C12:N13,1.386
N13:N14,1.252
N14:O15,1.389
O15:N16,1.357
O11:C7,1.333
N16:C12,1.298

angle,value (degrees)
C1-C2-C3,110.2
C1-C2-C4,108.5
C1-C2-C12,109.2
C3-C2-C4,111.3
C3-C2-C12,110.7
C4-C2-C12,106.9
C2-C4-N5,112.3
C4-N5-C6,112.3
N5-C6-C7,112.7
C6-C7-N8,126.7
C6-C7-O11,119.4
N8-C7-O11,113.9
C7-N8-C9,101.6
N8-C9-N10,115.3

### CO[C@]1([C@H](C)c2ncc(C(=O)O)nn2)[C@H](O)CCN1CC(F)F

bond,length (Å)
C1-O2,1.413
O2-C3,1.459
C3-C4,1.549
C4-C5,1.529
C4-C6,1.502
C6:N7,1.345
N7:C8,1.320
C8:C9,1.394
C9-C10,1.498
C10=O11,1.200
C10-O12,1.332
C9:N13,1.324
N13:N14,1.325
C3-C15,1.548
C15-O16,1.398
C15-C17,1.517
C17-C18,1.516
C18-N19,1.466
N19-C20,1.440
C20-C21,1.511
C21-F22,1.362
C21-F23,1.360
N19-C3,1.428
N14:C6,1.339

angle,value (degrees)
C1-O2-C3,117.9
O2-C3-C4,104.1
O2-C3-C15,105.2
O2-C3-N19,113.9
C4-C3-C15,108.2
C4-C3-N19,121.0
C15-C3-N19,103.3
C3-C4-C5,115.1
C3-C4-C6,113.6
C5-C4-C6,111.4
C4-C6-N7,119.5
C4-C6-N14,115.4
N7-C6-N14,125.1
C6-N7-C8,116.2

### CO[C@]1([C@H](C)c2ncc(C(=O)O)nn2)[C@@H](O)CCN1CC(F)F

bond,length (Å)
C1-O2,1.422
O2-C3,1.425
C3-C4,1.556
C4-C5,1.526
C4-C6,1.503
C6:N7,1.347
N7:C8,1.320
C8:C9,1.395
C9-C10,1.498
C10=O11,1.199
C10-O12,1.333
C9:N13,1.324
N13:N14,1.325
C3-C15,1.554
C15-O16,1.415
C15-C17,1.519
C17-C18,1.515
C18-N19,1.462
N19-C20,1.448
C20-C21,1.507
C21-F22,1.364
C21-F23,1.362
N19-C3,1.454
N14:C6,1.339

angle,value (degrees)
C1-O2-C3,116.4
O2-C3-C4,110.1
O2-C3-C15,110.2
O2-C3-N19,107.9
C4-C3-C15,112.4
C4-C3-N19,112.7
C15-C3-N19,103.3
C3-C4-C5,112.7
C3-C4-C6,111.7
C5-C4-C6,110.4
C4-C6-N7,118.7
C4-C6-N14,116.3
N7-C6-N14,125.0
C6-N7-C8,116.1